Computed positions (Å) and forces (kcal/mol/Å, ±0.2), a distorted molecule. Atoms in the order of the SMILES, hydrogens last

## CC(=O)CCCOC(C)=O

Energy above the relaxed shape: 106.7 kcal/mol

22
positions, forces
C -2.449 -0.245 1.420 -46.1 -20.9 -36.8
C -1.403 -1.172 1.018 -2.9 3.6 -147.0
O -0.877 -2.055 1.596 14.6 -19.3 37.2
C -1.101 -0.991 -0.670 252.6 150.6 155.4
C 0.376 -1.619 -1.017 -64.3 -39.4 105.5
C 1.520 -1.045 -0.224 -130.6 102.5 -6.3
O 1.699 0.371 -0.635 51.9 -77.3 -71.7
C 1.249 1.302 0.056 39.4 137.5 -39.4
C 1.655 2.772 -0.513 -236.2 -27.2 4.9
O 0.655 1.207 1.035 -81.8 -20.8 124.4
H -2.753 -0.621 2.312 -32.6 -15.5 66.3
H -3.363 -0.042 0.756 41.7 -13.9 12.5
H -1.927 0.608 1.589 28.0 69.9 10.6
H -0.928 0.248 -0.819 -26.0 -78.0 3.2
H -1.815 -1.364 -1.108 -169.1 -84.4 -113.9
H 0.371 -2.677 -0.457 -5.3 35.9 -47.1
H 0.601 -1.595 -2.034 4.2 -10.2 -37.6
H 2.313 -1.464 -0.544 133.4 -66.2 -41.9
H 1.392 -1.056 0.808 -5.8 -4.7 37.9
H 1.179 3.661 0.142 25.9 -55.0 -39.2
H 1.218 2.655 -1.569 17.1 23.6 31.7
H 2.586 2.742 -0.537 191.8 9.5 -8.7